Calculated vibrations (gas phase, harmonic):

**CC(=O)NC#CCCN, C6H10N2O**

Vibrational wavenumbers, cm⁻¹: 23, 51, 75, 111, 124, 155, 261, 284, 342, 392, 417, 465, 496, 530, 562, 603, 776, 853, 854, 884, 953, 1029, 1060, 1076, 1120, 1175, 1244, 1255, 1320, 1345, 1372, 1412, 1428, 1457, 1469, 1473, 1485, 1520, 1655, 1781, 2333, 2996, 3050, 3059, 3085, 3097, 3130, 3181, 3501, 3590, 3610
Zero-point energy: 99.4 kcal/mol
Entropy at 298.15 K (vibrations below 60 cm^-1 counted as 60): 429.4 J/(mol K)
Rotational constants (GHz): 3.829, 0.653, 0.611

**CC(=O)NC#CCCO, C6H9NO2**

Vibrational wavenumbers, cm⁻¹: 21, 53, 79, 103, 125, 165, 268, 329, 378, 398, 423, 472, 497, 537, 566, 602, 778, 856, 865, 971, 1028, 1061, 1075, 1100, 1210, 1248, 1258, 1318, 1367, 1387, 1412, 1430, 1458, 1471, 1474, 1486, 1519, 1786, 2330, 3024, 3048, 3058, 3095, 3115, 3129, 3182, 3607, 3804
Zero-point energy: 91.4 kcal/mol
Entropy at 298.15 K (vibrations below 60 cm^-1 counted as 60): 426.1 J/(mol K)
Rotational constants (GHz): 3.986, 0.625, 0.609

**CC(=O)NC#CCCc1ccccc1, C12H13NO**

Vibrational wavenumbers, cm⁻¹: 18, 28, 53, 75, 82, 120, 140, 152, 267, 281, 356, 386, 392, 411, 451, 493, 497, 506, 550, 586, 602, 628, 711, 759, 774, 782, 856, 860, 913, 948, 977, 987, 1005, 1019, 1022, 1030, 1050, 1061, 1102, 1171, 1188, 1199, 1231, 1243, 1260, 1316, 1329, 1352, 1371, 1378, 1412, 1458, 1474, 1478, 1484, 1487, 1495, 1534, 1632, 1654, 1779, 2337, 3042, 3047, 3054, 3084, 3102, 3125, 3165, 3174, 3178, 3186, 3195, 3207, 3610
Zero-point energy: 139.2 kcal/mol
Entropy at 298.15 K (vibrations below 60 cm^-1 counted as 60): 493.6 J/(mol K)
Rotational constants (GHz): 0.948, 0.482, 0.364

**CC(=O)NCC#CC#N, C6H6N2O**

Vibrational wavenumbers, cm⁻¹: 18, 39, 58, 126, 138, 252, 280, 320, 391, 436, 496, 502, 533, 609, 649, 727, 855, 999, 1048, 1061, 1115, 1160, 1264, 1303, 1385, 1408, 1463, 1480, 1496, 1545, 1763, 2204, 2352, 3060, 3072, 3124, 3142, 3158, 3658
Zero-point energy: 69.6 kcal/mol
Entropy at 298.15 K (vibrations below 60 cm^-1 counted as 60): 415.7 J/(mol K)
Rotational constants (GHz): 3.947, 0.629, 0.603